Calculated conformers (isolated molecules, atoms numbered as in the SMILES, hydrogens last, from a machine-learned potential, ±0.4 kJ/mol)

CC(=O)N[C@@H]1COC(=O)[C@@H]1C#N

| conformer | shape | energy above the lowest (kJ/mol) |
| --- | --- | --- |
| 1 | C1-C2-N4-C5 -174°; C2-N4-C5-C6 -73° | 0.00 |
| 2 | C1-C2-N4-C5 -171°; C2-N4-C5-C6 -75° | 0.06 |
| 3 | C1-C2-N4-C5 -170°; C2-N4-C5-C6 -166° | 2.07 |
| 4 | C1-C2-N4-C5 -176°; C2-N4-C5-C6 -142° | 2.16 |
| 5 | C1-C2-N4-C5 170°; C2-N4-C5-C6 62° | 8.45 |

CC(=O)N[C@@H]1COC(=O)[C@H]1C#N

| conformer | shape | energy above the lowest (kJ/mol) |
| --- | --- | --- |
| 1 | C1-C2-N4-C5 175°; C2-N4-C5-C6 64° | 0.00 |
| 2 | C1-C2-N4-C5 -178°; C2-N4-C5-C6 -177° | 4.23 |
| 3 | C1-C2-N4-C5 -169°; C2-N4-C5-C6 -61° | 5.80 |
| 4 | C1-C2-N4-C5 10°; C2-N4-C5-C6 -148° | 18.25 |
| 5 | C1-C2-N4-C5 11°; C2-N4-C5-C6 -165° | 21.57 |

CC(=O)N[C@@H]1COC(=O)[C@@H]1C(N)=O

| conformer | shape | energy above the lowest (kJ/mol) |
| --- | --- | --- |
| 1 | C1-C2-N4-C5 -171°; C2-N4-C5-C6 -69°; C8-C10-C11-N12 39°; C10-C11-N12-H22 -18°; hydrogen bond N4-H···O13 2.05 Å; hydrogen bond N12-H···O9 1.98 Å | 0.00 |
| 2 | C1-C2-N4-C5 -179°; C2-N4-C5-C6 -90°; C8-C10-C11-N12 54°; C10-C11-N12-H22 -177°; hydrogen bond N4-H···O13 1.97 Å; hydrogen bond N12-H···O9 2.21 Å | 2.03 |
| 3 | C1-C2-N4-C5 176°; C2-N4-C5-C6 -84°; C8-C10-C11-N12 54°; C10-C11-N12-H22 -15°; hydrogen bond N4-H···O13 1.97 Å; hydrogen bond N12-H···O9 2.20 Å | 2.21 |
| 4 | C1-C2-N4-C5 180°; C2-N4-C5-C6 -91°; C8-C10-C11-N12 56°; C10-C11-N12-H22 -15°; hydrogen bond N4-H···O13 1.98 Å; hydrogen bond N12-H···O9 2.22 Å | 3.08 |
| 5 | C1-C2-N4-C5 171°; C2-N4-C5-C6 66°; C8-C10-C11-N12 24°; C10-C11-N12-H22 -178°; hydrogen bond N12-H···O9 1.97 Å | 6.38 |